# Acidities of CC(C)(C)CC(=N)N (computed, gas phase, 298.15 K, machine-learned potential, ±1.9 kJ/mol)

ion formed,atom,deprotonation enthalpy (kJ/mol)
CC(C)(C)CC(=N)[NH-],N,1524.4